## Calculated effects of one substituent (gas phase, 298.15 K, ±2 kJ/mol)

### Bond dissociation enthalpy

substituent: molecule | product | bond dissociation enthalpy (kJ/mol)
trifluoromethyl: C=CN1CC(C(F)(F)F)CC1=O | C=CN1C[C](C(F)(F)F)CC1=O + [H] | 414.7
aminomethyl: C=CN1CC(CN)CC1=O | C=CN1C[C](CN)CC1=O + [H] | 405.5
cyclopropyl: C=CN1CC(C2CC2)CC1=O | C=CN1C[C](C2CC2)CC1=O + [H] | 395.9
acetamido: C=CN1CC(NC(C)=O)CC1=O | C=CN1C[C](NC(C)=O)CC1=O + [H] | 390.5
hydroxymethyl: C=CN1CC(CO)CC1=O | C=CN1C[C](CO)CC1=O + [H] | 408.8
isopropyl: C=CN1CC(C(C)C)CC1=O | C=CN1C[C](C(C)C)CC1=O + [H] | 406.0
vinyl: C=CC1CC(=O)N(C=C)C1 | C=C[C]1CC(=O)N(C=C)C1 + [H] | 346.6
H: C=CN1CCCC1=O | C=CN1C[CH]CC1=O + [H] | 409.7
ethyl: C=CN1CC(CC)CC1=O | C=CN1C[C](CC)CC1=O + [H] | 403.6
methylsulfonyl: C=CN1CC(S(C)(=O)=O)CC1=O | C=CN1C[C](S(C)(=O)=O)CC1=O + [H] | 411.8
acetyl: C=CN1CC(C(C)=O)CC1=O | C=CN1C[C](C(C)=O)CC1=O + [H] | 367.7
hydroxy: C=CN1CC(O)CC1=O | C=CN1C[C](O)CC1=O + [H] | 396.8
bromo: C=CN1CC(Br)CC1=O | C=CN1C[C](Br)CC1=O + [H] | 404.5
amino: C=CN1CC(N)CC1=O | C=CN1C[C](N)CC1=O + [H] | 380.9
methoxy: C=CN1CC(OC)CC1=O | C=CN1C[C](OC)CC1=O + [H] | 396.9
cyano: C=CN1CC(C#N)CC1=O | C=CN1C[C](C#N)CC1=O + [H] | 374.6
benzyl: C=CN1CC(Cc2ccccc2)CC1=O | C=CN1C[C](Cc2ccccc2)CC1=O + [H] | 404.4
formyl: C=CN1CC(C=O)CC1=O | C=CN1C[C](C=O)CC1=O + [H] | 365.3
acetoxy: C=CN1CC(OC(C)=O)CC1=O | C=CN1C[C](OC(C)=O)CC1=O + [H] | 414.9
dimethylamino: C=CN1CC(N(C)C)CC1=O | C=CN1C[C](N(C)C)CC1=O + [H] | 380.6
phenyl: C=CN1CC(c2ccccc2)CC1=O | C=CN1C[C](c2ccccc2)CC1=O + [H] | 353.7
carboxy: C=CN1CC(C(=O)O)CC1=O | C=CN1C[C](C(=O)O)CC1=O + [H] | 376.2
fluoro: C=CN1CC(F)CC1=O | C=CN1C[C](F)CC1=O + [H] | 419.0
methoxycarbonyl: C=CN1CC(C(=O)OC)CC1=O | C=CN1C[C](C(=O)OC)CC1=O + [H] | 377.0
ethynyl: C#CC1CC(=O)N(C=C)C1 | C#C[C]1CC(=O)N(C=C)C1 + [H] | 360.3
mercapto: C=CN1CC(S)CC1=O | C=CN1C[C](S)CC1=O + [H] | 385.8
chloro: C=CN1CC(Cl)CC1=O | C=CN1C[C](Cl)CC1=O + [H] | 401.2
methyl: C=CN1CC(C)CC1=O | C=CN1C[C](C)CC1=O + [H] | 401.7
nitro: C=CN1CC([N+](=O)[O-])CC1=O | C=CN1C[C]([N+](=O)[O-])CC1=O + [H] | 391.1
tert-butyl: C=CN1CC(C(C)(C)C)CC1=O | C=CN1C[C](C(C)(C)C)CC1=O + [H] | 400.2
methylthio: C=CN1CC(SC)CC1=O | C=CN1C[C](SC)CC1=O + [H] | 382.7
carbamoyl: C=CN1CC(C(N)=O)CC1=O | C=CN1C[C](C(N)=O)CC1=O + [H] | 380.3

### Deprotonation enthalpy

substituent: molecule | product | deprotonation enthalpy (kJ/mol)
methylsulfonyl: CN(C)CNC(=O)OCS(C)(=O)=O | CN(C)C[N-]C(=O)OCS(C)(=O)=O | 1432.4
chloro: CN(C)CNC(=O)OCCl | CN(C)C[N-]C(=O)OCCl | 1458.3
cyano: CN(C)CNC(=O)OCC#N | CN(C)C[N-]C(=O)OCC#N | 1451.7
fluoro: CN(C)CNC(=O)OCF | CN(C)C[N-]C(=O)OCF | 1469.2
vinyl: C=CCOC(=O)NCN(C)C | C=CCOC(=O)[N-]CN(C)C | 1491.7
acetoxy: CC(=O)OCOC(=O)NCN(C)C | CC(=O)OCOC(=O)[N-]CN(C)C | 1470.0
nitro: CN(C)CNC(=O)OC[N+](=O)[O-] | CN(C)C[N-]C(=O)OC[N+](=O)[O-] | 1445.3
carbamoyl: CN(C)CNC(=O)OCC(N)=O | CN(C)C[N-]C(=O)OCC(N)=O | 1449.8
hydroxymethyl: CN(C)CNC(=O)OCCO | CN(C)C[N-]C(=O)OCCO | 1467.1
H: COC(=O)NCN(C)C | COC(=O)[N-]CN(C)C | 1500.2
formyl: CN(C)CNC(=O)OCC=O | CN(C)C[N-]C(=O)OCC=O | 1460.3
benzyl: CN(C)CNC(=O)OCCc1ccccc1 | CN(C)C[N-]C(=O)OCCc1ccccc1 | 1482.6
isopropyl: CC(C)COC(=O)NCN(C)C | CC(C)COC(=O)[N-]CN(C)C | 1494.4
carboxy: CN(C)CNC(=O)OCC(=O)O | CN(C)C[N-]C(=O)OCC(=O)O | 1422.7
dimethylamino: CN(C)CNC(=O)OCN(C)C | CN(C)C[N-]C(=O)OCN(C)C | 1497.2
methyl: CCOC(=O)NCN(C)C | CCOC(=O)[N-]CN(C)C | 1500.5
cyclopropyl: CN(C)CNC(=O)OCC1CC1 | CN(C)C[N-]C(=O)OCC1CC1 | 1495.5
hydroxy: CN(C)CNC(=O)OCO | CN(C)C[N-]C(=O)OCO | 1467.9
mercapto: CN(C)CNC(=O)OCS | CN(C)C[N-]C(=O)OCS | 1472.3
bromo: CN(C)CNC(=O)OCBr | CN(C)C[N-]C(=O)OCBr | 1459.6
acetyl: CC(=O)COC(=O)NCN(C)C | CC(=O)COC(=O)[N-]CN(C)C | 1463.9
amino: CN(C)CNC(=O)OCN | CN(C)C[N-]C(=O)OCN | 1494.9
ethyl: CCCOC(=O)NCN(C)C | CCCOC(=O)[N-]CN(C)C | 1498.3
methoxycarbonyl: COC(=O)COC(=O)NCN(C)C | COC(=O)COC(=O)[N-]CN(C)C | 1478.7
ethynyl: C#CCOC(=O)NCN(C)C | C#CCOC(=O)[N-]CN(C)C | 1482.6
tert-butyl: CN(C)CNC(=O)OCC(C)(C)C | CN(C)C[N-]C(=O)OCC(C)(C)C | 1490.0
methoxy: COCOC(=O)NCN(C)C | COCOC(=O)[N-]CN(C)C | 1487.5
methylthio: CSCOC(=O)NCN(C)C | CSCOC(=O)[N-]CN(C)C | 1476.2
acetamido: CC(=O)NCOC(=O)NCN(C)C | CC(=O)NCOC(=O)[N-]CN(C)C | 1464.6
trifluoromethyl: CN(C)CNC(=O)OCC(F)(F)F | CN(C)C[N-]C(=O)OCC(F)(F)F | 1463.7
phenyl: CN(C)CNC(=O)OCc1ccccc1 | CN(C)C[N-]C(=O)OCc1ccccc1 | 1487.4
aminomethyl: CN(C)CNC(=O)OCCN | CN(C)C[N-]C(=O)OCCN | 1483.8

methylthio: CCNS(=O)(=O)CSC | CCNS(=O)(=O)[CH-]SC | 1489.5
carbamoyl: CCNS(=O)(=O)CC(N)=O | CCNS(=O)(=O)[CH-]C(N)=O | 1437.2
amino: CCNS(=O)(=O)CN | CCNS(=O)(=O)[CH-]N | 1553.1
methyl: CCNS(=O)(=O)CC | C[CH-]S(=O)(=O)NCC | 1553.8
ethyl: CCCS(=O)(=O)NCC | CC[CH-]S(=O)(=O)NCC | 1543.5
bromo: CCNS(=O)(=O)CBr | CCNS(=O)(=O)[CH-]Br | 1490.2
fluoro: CCNS(=O)(=O)CF | CCNS(=O)(=O)[CH-]F | 1535.4
aminomethyl: CCNS(=O)(=O)CCN | CCNS(=O)(=O)[CH-]CN | 1530.8
acetyl: CCNS(=O)(=O)CC(C)=O | CCNS(=O)(=O)[CH-]C(C)=O | 1422.4
carboxy: CCNS(=O)(=O)CC(=O)O | CCNS(=O)(=O)[CH-]C(=O)O | 1412.1
acetamido: CCNS(=O)(=O)CNC(C)=O | CCNS(=O)(=O)[CH-]NC(C)=O | 1515.9
benzyl: CCNS(=O)(=O)CCc1ccccc1 | CCNS(=O)(=O)[CH-]Cc1ccccc1 | 1533.6
trifluoromethyl: CCNS(=O)(=O)CC(F)(F)F | CCNS(=O)(=O)[CH-]C(F)(F)F | 1453.4
methoxy: CCNS(=O)(=O)COC | CCNS(=O)(=O)[CH-]OC | 1544.5
hydroxy: CCNS(=O)(=O)CO | CCNS(=O)(=O)[CH-]O | 1555.2
vinyl: C=CCS(=O)(=O)NCC | C=C[CH-]S(=O)(=O)NCC | 1485.2
cyclopropyl: CCNS(=O)(=O)CC1CC1 | CCNS(=O)(=O)[CH-]C1CC1 | 1537.4
mercapto: CCNS(=O)(=O)CS | CCNS(=O)(=O)[CH-]S | 1491.1
cyano: CCNS(=O)(=O)CC#N | CCNS(=O)(=O)[CH-]C#N | 1413.8
nitro: CCNS(=O)(=O)C[N+](=O)[O-] | CCNS(=O)(=O)[CH-][N+](=O)[O-] | 1374.9
tert-butyl: CCNS(=O)(=O)CC(C)(C)C | CCNS(=O)(=O)[CH-]C(C)(C)C | 1535.3
formyl: CCNS(=O)(=O)CC=O | CCNS(=O)(=O)[CH-]C=O | 1403.6
acetoxy: CCNS(=O)(=O)COC(C)=O | CCNS(=O)(=O)[CH-]OC(C)=O | 1520.1
isopropyl: CCNS(=O)(=O)CC(C)C | CCNS(=O)(=O)[CH-]C(C)C | 1536.7
ethynyl: C#CCS(=O)(=O)NCC | C#C[CH-]S(=O)(=O)NCC | 1464.4
H: CCNS(C)(=O)=O | [CH2-]S(=O)(=O)NCC | 1540.4
chloro: CCNS(=O)(=O)CCl | CCNS(=O)(=O)[CH-]Cl | 1498.4
methylsulfonyl: CCNS(=O)(=O)CS(C)(=O)=O | CCNS(=O)(=O)[CH-]S(C)(=O)=O | 1408.9
hydroxymethyl: CCNS(=O)(=O)CCO | CCNS(=O)(=O)[CH-]CO | 1509.2
dimethylamino: CCNS(=O)(=O)CN(C)C | CCNS(=O)(=O)[CH-]N(C)C | 1543.8
phenyl: CCNS(=O)(=O)Cc1ccccc1 | CCNS(=O)(=O)[CH-]c1ccccc1 | 1479.4
methoxycarbonyl: CCNS(=O)(=O)CC(=O)OC | CCNS(=O)(=O)[CH-]C(=O)OC | 1426.6